Reaction enthalpies from bond strengths (computed, isolated molecules, 298.15 K, bond dissociation enthalpies in kJ/mol, ±1.9 kJ/mol)

CC=NCC(N)=O + methane, C → CCC(N)=O + CC=N: ΔH 10.3 kJ/mol
  broken: C-N in CC=NCC(N)=O 307.5, C-H in methane, C 438.0
  formed: C-C in CCC(N)=O 362.3, N-H in CC=N 372.9